Geometry (computed, isolated molecules, Å, at the energy minimum):

23
C7H12F3N
H 0.673 -2.573 -0.938
H 0.913 2.313 -0.193
H -0.076 0.922 -1.741
C -1.964 0.860 -0.874
C 0.098 1.762 0.273
C -0.043 -0.656 -0.243
C -0.472 0.739 -0.742
F -2.323 2.045 -1.388
C 0.337 -1.621 -1.351
H 1.766 -2.234 1.221
N 1.432 -1.406 1.697
C 0.632 0.918 1.429
H 1.149 -1.208 -1.952
H 0.609 -1.678 2.220
H -0.172 0.672 2.128
H -0.863 -1.083 0.343
F -2.590 0.745 0.308
H 1.427 1.406 1.989
H -0.647 2.490 0.586
H -0.505 -1.824 -2.011
H 2.001 -0.141 0.170
F -2.476 -0.085 -1.677
C 1.095 -0.361 0.748

Structure: C[C@@H]1[C@@H](C(F)(F)F)CC[C@H]1N

17
C7H7Br2N
Br 2.365 1.101 -1.419
H -1.668 0.520 -1.573
C 1.602 -1.526 -0.854
Br 0.277 -2.948 -0.776
C -0.053 0.270 -0.172
H 1.286 0.166 1.521
N -1.926 1.149 1.724
C -1.349 0.600 -0.543
C -0.674 0.831 2.069
H -0.431 0.934 3.119
H 2.317 -1.812 -1.617
H 0.455 -0.281 -2.172
H -3.258 1.288 0.167
C 0.288 0.392 1.172
C -2.241 1.030 0.434
H 2.084 -1.495 0.117
C 0.925 -0.220 -1.195

Structure: BrC[C@H](Br)c1ccncc1

22
C9H9NO3
C 0.896 1.416 2.019
O -1.262 2.846 0.720
H 2.096 0.654 -0.657
H 3.056 -1.583 -1.162
H 1.549 -3.510 -1.556
C 0.079 -0.031 -0.794
C 1.138 -2.533 -1.343
N 1.951 1.878 2.117
H -0.441 3.237 0.404
H -1.847 -0.949 -0.990
C -0.780 -1.100 -1.026
C -0.445 0.866 1.856
C -1.134 1.471 0.629
C 1.984 -1.452 -1.124
H -0.902 -3.190 -1.469
O -0.401 1.248 -0.557
H -1.050 1.112 2.725
H -2.914 1.462 -0.012
O -2.398 0.924 0.598
H -0.392 -0.216 1.757
C -0.240 -2.354 -1.292
C 1.457 -0.196 -0.844

Structure: N#CCC(O)(O)Oc1ccccc1